# Conformers of CN1CCNC[C@@H](C(N)=O)[C@H]1N(C)CC(N)=O (computed, gas phase, atoms numbered as in the SMILES, hydrogens last, from a machine-learned potential, ±0.1 kcal/mol)

conformer: shape | energy above the lowest (kcal/mol)
1: C6-C7-C8-N9 153°; C7-C8-N9-H29 170°; C7-C11-N12-C13 -65°; C11-N12-C14-C15 -74°; N12-C14-C15-N16 -42°; hydrogen bond N5-H···O10 2.24 Å; hydrogen bond N9-H···N12 1.93 Å | 0.00
2: C6-C7-C8-N9 41°; C7-C8-N9-H29 -174°; C7-C11-N12-C13 162°; C11-N12-C14-C15 169°; N12-C14-C15-N16 -68°; hydrogen bond N9-H···N5 1.92 Å; hydrogen bond N16-H···O10 1.95 Å | 2.12
3: C6-C7-C8-N9 56°; C7-C8-N9-H29 -14°; C7-C11-N12-C13 -59°; C11-N12-C14-C15 145°; N12-C14-C15-N16 -10°; hydrogen bond N9-H···N5 2.04 Å | 3.14
4: C6-C7-C8-N9 74°; C7-C8-N9-H29 3°; C7-C11-N12-C13 -145°; C11-N12-C14-C15 -61°; N12-C14-C15-N16 137°; hydrogen bond N9-H···N2 2.11 Å; hydrogen bond N16-H···O10 2.09 Å | 3.39